Bonds broken and formed (computed, isolated molecules, 298.15 K, bond dissociation enthalpies in kcal/mol, machine-learned potential, ±0.5 kcal/mol):

CC(=N)OCC=O + C -> CC(=N)OCC(C)=O + [H][H]
Broken: C-H in CC(=N)OCC=O 89.4, C-H in C 104.7
Formed: C-C in CC(=N)OCC(C)=O 85.1, H-H in [H][H] 104.1
ΔH = 194.1 - 189.2 = 4.9 kcal/mol